Electron affinities of radicals (computed, gas phase, 298.15 K, ±0.019 eV)

radical: anion, electron affinity (eV)
- [NH]C1CC1: [NH-]C1CC1, 0.646
- [NH]CC=C=CN: [NH-]CC=C=CN, 0.965
- [NH]C=C=CCN: [NH-]C=C=CCN, 1.576
- C[C](C#N)CCCl: C[C-](C#N)CCCl, 1.597
- C=CCC=C(C)[O]: C=CCC=C(C)[O-], 1.834
- c1nsc2c1CCC[N]2: c1nsc2c1CCC[N-]2, 1.895
- [C]#CCC1COOO1: [C-]#CCC1COOO1, 3.374
- OB(O)C1=NC=N[N]1: OB(O)c1ncn[n-]1, 3.702
- [O]B(O)c1ncn[nH]1: [O-]B(O)c1ncn[nH]1, 3.855